Calculated electron affinities of radicals (isolated molecules, 298.15 K, from a machine-learned potential, ±0.02 eV):

radical: anion | electron affinity (eV)
CC(C)(C)CC([NH])CC1CC1: CC(C)(C)CC([NH-])CC1CC1 | 1.081
O=C(O)[CH]C=Cc1cccc(F)c1: O=C(O)[CH-]C=Cc1cccc(F)c1 | 2.181
[CH2]S(=O)C(O)C=CC=O: [CH2-]S(=O)C(O)C=CC=O | 2.635
[O]C(=O)CC=Cc1cccc(F)c1: O=C([O-])CC=Cc1cccc(F)c1 | 3.714